A relaxed molecule, computed positions (Å). Atoms in the order of the SMILES, hydrogens last

Cc1ccc(C=O)[nH]1

atom	x (Å)	y (Å)	z (Å)
C1	0.997	1.502	1.546
C2	0.587	0.586	0.447
C3	1.267	0.191	-0.693
C4	0.430	-0.693	-1.407
C5	-0.744	-0.815	-0.685
C6	-1.942	-1.578	-0.927
O7	-2.901	-1.577	-0.174
N8	-0.625	-0.030	0.434
H9	0.315	2.348	1.632
H10	1.994	1.887	1.350
H11	1.017	0.985	2.506
H12	2.257	0.512	-0.965
H13	0.645	-1.190	-2.338
H14	-1.943	-2.176	-1.852
H15	-1.353	0.048	1.123